## Geometry of O/N=C/[C@@H](CNc1ccccc1)Oc1nnn[nH]1, C10H12N6O2, calculated (gas phase, Å, at the energy minimum)

30
O/N=C/[C@@H](CNc1ccccc1)Oc1nnn[nH]1 C10H12N6O2
O -3.6143 2.5104 -1.9846
N -2.9783 1.8138 -0.9596
C -1.8625 2.3508 -0.6697
C -1.0239 1.7704 0.4243
C -1.5707 0.4794 1.0361
N -1.5624 -0.6589 0.1402
C -0.3568 -1.3399 -0.0782
C 0.4508 -1.7409 0.9920
C 1.6388 -2.4217 0.7599
C 2.0388 -2.7366 -0.5351
C 1.2258 -2.3629 -1.6009
C 0.0444 -1.6656 -1.3771
O 0.2587 1.5502 -0.2105
C 1.2624 1.3049 0.6192
N 1.3383 1.5237 1.9064
N 2.5871 1.0890 2.2607
N 3.2296 0.6321 1.2472
N 2.4085 0.7732 0.1828
H -4.4362 2.0268 -2.0946
H -1.4993 3.2247 -1.2035
H -0.8884 2.5135 1.2144
H -0.9819 0.2499 1.9196
H -2.5900 0.6774 1.3634
H -2.0536 -0.4571 -0.7170
H 0.1537 -1.5221 2.0077
H 2.2548 -2.7061 1.6012
H 2.9615 -3.2705 -0.7093
H 1.5142 -2.6054 -2.6146
H -0.5693 -1.3561 -2.2140
H 2.6204 0.3540 -0.7064

Rotational constants (GHz): 0.644, 0.348, 0.267